# Calculated isomers (isolated molecules, 298.15 K)

## C9H16O3S (±0.2 kcal/mol)

isomer,ΔH relative to the lowest isomer listed (kcal/mol)
C=CO[C@H](/C=C/S(C)(=O)=O)C(C)C,0.0
C=CO[C@H](/C=C\S(C)(=O)=O)C(C)C,2.3

## C7H11F (±0.18 kcal/mol)

isomer,ΔH relative to the lowest isomer listed (kcal/mol)
C=CC[C@H]1C[C@@H]1CF,0.0
C=CC[C@H]1C[C@H]1CF,1.2

## C11H15N9O4 (±0.3 kcal/mol)

isomer,ΔH relative to the lowest isomer listed (kcal/mol)
CC(=O)c1noc(/N=N/c2nnc([C@H](NO)N(C)C)n2C(C)=O)n1,0.0
CC(=O)c1noc(/N=N\c2nnc([C@H](NO)N(C)C)n2C(C)=O)n1,4.5

## C16H21N3O2S (±0.3 kcal/mol)

isomer,ΔH relative to the lowest isomer listed (kcal/mol)
C#C[C@H]1C[C@H]2COC[C@H]2[C@@H]1[C@@H](CCc1ncsn1)NC(C)=O,0.0
C#C[C@H]1C[C@H]2COC[C@H]2[C@H]1[C@@H](CCc1ncsn1)NC(C)=O,3.4
C#C[C@H]1C[C@H]2COC[C@H]2[C@H]1[C@H](CCc1ncsn1)NC(C)=O,6.0
C#C[C@H]1C[C@H]2COC[C@@H]2[C@H]1[C@H](CCc1ncsn1)NC(C)=O,11.3

## C8H13NO3 (±0.2 kcal/mol)

isomer,ΔH relative to the lowest isomer listed (kcal/mol)
C/N=C(/CCC(=O)O)CC(C)=O,0.0
C/N=C(\CCC(=O)O)CC(C)=O,0.5

## C7H12O2 (±0.19 kcal/mol)

isomer,ΔH relative to the lowest isomer listed (kcal/mol)
C/C=C/[C@H](O)CC(C)=O,0.0
C/C=C\[C@H](O)CC(C)=O,1.5

## C11H17F2NO3S (±0.8 kcal/mol)

isomer,ΔH relative to the lowest isomer listed (kcal/mol)
CO[C@]12SC[C@H]1OC[C@@H](C)C[C@]2(C(N)=O)C(F)F,0.0
CC[C@]1(C(F)F)[C@H](O)[C@@H]2CCCS[C@H]2[C@@H]1[N+](=O)[O-],38.7

## C12H13NO2 (±0.2 kcal/mol)

isomer,ΔH relative to the lowest isomer listed (kcal/mol)
O=[N+]([O-])c1cccc(/C=C/CC2CC2)c1,0.0
O=[N+]([O-])c1cccc(/C=C\CC2CC2)c1,1.9